Conformers (calculated, gas phase, atoms numbered as in the SMILES, hydrogens last, from a machine-learned potential, ±0.1 kcal/mol):

**CC(=O)CN[C@H](C(C)=O)C(=O)O**

| conformer | shape | relative energy (kcal/mol) |
| --- | --- | --- |
| 1 | C1-C2-C4-N5 -162°; C2-C4-N5-C6 88°; C4-N5-C6-C7 -64°; N5-C6-C7-C8 -85°; N5-C6-C10-O11 161°; hydrogen bond O12-H···N5 1.96 Å | 0.00 |
| 2 | C1-C2-C4-N5 173°; C2-C4-N5-C6 -69°; C4-N5-C6-C7 -85°; N5-C6-C7-C8 -76°; N5-C6-C10-O11 -7° | 0.44 |
| 3 | C1-C2-C4-N5 -170°; C2-C4-N5-C6 -153°; C4-N5-C6-C7 59°; N5-C6-C7-C8 180°; N5-C6-C10-O11 153°; hydrogen bond O12-H···N5 1.94 Å | 0.91 |
| 4 | C1-C2-C4-N5 -165°; C2-C4-N5-C6 85°; C4-N5-C6-C7 -53°; N5-C6-C7-C8 -91°; N5-C6-C10-O11 -157° | 1.47 |

**CC(=O)CN[C@H](C(N)=O)C(=O)O**

| conformer | shape | relative energy (kcal/mol) |
| --- | --- | --- |
| 1 | C1-C2-C4-N5 -176°; C2-C4-N5-C6 64°; C4-N5-C6-C7 -139°; N5-C6-C7-N8 -175°; C6-C7-N8-H20 174°; hydrogen bond N5-H···O9 2.06 Å; hydrogen bond N8-H···O11 2.15 Å; hydrogen bond O12-H···N5 1.88 Å | 0.00 |
| 2 | C1-C2-C4-N5 172°; C2-C4-N5-C6 156°; C4-N5-C6-C7 79°; N5-C6-C7-N8 21°; C6-C7-N8-H20 1°; hydrogen bond O12-H···O9 1.67 Å | 0.57 |
| 3 | C1-C2-C4-N5 -84°; C2-C4-N5-C6 -71°; C4-N5-C6-C7 -117°; N5-C6-C7-N8 -175°; C6-C7-N8-H20 17°; hydrogen bond N5-H···O9 2.05 Å; hydrogen bond N8-H···O11 2.08 Å; hydrogen bond O12-H···N5 1.87 Å | 1.80 |
| 4 | C1-C2-C4-N5 179°; C2-C4-N5-C6 77°; C4-N5-C6-C7 -147°; N5-C6-C7-N8 66°; C6-C7-N8-H20 -170°; hydrogen bond N8-H···O3 2.14 Å | 3.99 |
| 5 | C1-C2-C4-N5 -167°; C2-C4-N5-C6 -165°; C4-N5-C6-C7 -171°; N5-C6-C7-N8 28°; C6-C7-N8-H20 -10° | 4.12 |

**CC(=O)CN[C@H](CC#N)C(=O)O**

| conformer | shape | relative energy (kcal/mol) |
| --- | --- | --- |
| 1 | C1-C2-C4-N5 173°; C2-C4-N5-C6 -86°; C4-N5-C6-C7 50°; N5-C6-C7-C8 -68°; N5-C6-C10-O11 158°; hydrogen bond O12-H···N5 1.97 Å | 0.00 |
| 2 | C1-C2-C4-N5 -174°; C2-C4-N5-C6 67°; C4-N5-C6-C7 -126°; N5-C6-C7-C8 -51°; N5-C6-C10-O11 -176°; hydrogen bond O12-H···N5 1.91 Å | 1.10 |
| 3 | C1-C2-C4-N5 -168°; C2-C4-N5-C6 -170°; C4-N5-C6-C7 44°; N5-C6-C7-C8 53°; N5-C6-C10-O11 156°; hydrogen bond O12-H···N5 1.95 Å | 1.17 |
| 4 | C1-C2-C4-N5 169°; C2-C4-N5-C6 73°; C4-N5-C6-C7 -164°; N5-C6-C7-C8 -61°; N5-C6-C10-O11 3° | 1.51 |
| 5 | C1-C2-C4-N5 166°; C2-C4-N5-C6 -87°; C4-N5-C6-C7 -177°; N5-C6-C7-C8 64°; N5-C6-C10-O11 -85° | 1.66 |